Calculated vibrations (gas phase, harmonic)

**CN(CB(O)O)c1cnn[nH]1, C4H9BN4O2**

Frequencies (harmonic, cm-1): 23, 70, 80, 152, 173, 202, 250, 301, 366, 387, 454, 462, 486, 561, 617, 628, 686, 711, 732, 788, 808, 872, 955, 967, 994, 1041, 1059, 1082, 1127, 1148, 1157, 1227, 1241, 1283, 1307, 1366, 1399, 1413, 1448, 1459, 1464, 1482, 1505, 1514, 1643, 2988, 3002, 3100, 3107, 3144, 3286, 3612, 3865, 3869
Zero-point energy: 98.7 kcal/mol
Entropy at 298.15 K (vibrations below 60 cm^-1 counted as 60): 428.0 J/(mol K)
Rotational constants (GHz): 1.997, 0.764, 0.574

**CN(CB(O)O)c1nc(OC(F)(F)F)nn1[C@@H](C#N)C=O, C8H9BF3N5O4**

Frequencies (harmonic, cm-1): 2, 24, 40, 51, 59, 70, 79, 94, 96, 103, 114, 151, 168, 197, 211, 238, 268, 293, 307, 322, 352, 371, 422, 447, 454, 476, 494, 495, 529, 539, 570, 610, 623, 653, 679, 710, 721, 756, 764, 808, 828, 890, 940, 953, 986, 1008, 1022, 1034, 1036, 1090, 1147, 1154, 1179, 1224, 1246, 1256, 1269, 1276, 1280, 1297, 1333, 1368, 1408, 1424, 1442, 1446, 1462, 1474, 1489, 1492, 1518, 1600, 1634, 1807, 2297, 2975, 2980, 3013, 3054, 3058, 3108, 3176, 3852, 3897
Zero-point energy: 126.9 kcal/mol
Entropy at 298.15 K (vibrations below 60 cm^-1 counted as 60): 631.7 J/(mol K)
Rotational constants (GHz): 0.439, 0.238, 0.182

**CN(CBr)[C@@]1(C(F)(F)Cl)CS[C@@](F)(Cl)N[C@@H]1S, C7H10BrCl2F3N2S2**

Frequencies (harmonic, cm-1): 23, 44, 66, 83, 97, 112, 121, 138, 158, 183, 208, 220, 236, 268, 278, 306, 329, 333, 353, 363, 373, 405, 432, 436, 447, 465, 494, 509, 554, 582, 604, 641, 660, 707, 779, 788, 817, 848, 913, 916, 976, 990, 1048, 1088, 1090, 1128, 1131, 1148, 1162, 1178, 1210, 1220, 1239, 1257, 1300, 1328, 1366, 1369, 1389, 1454, 1455, 1470, 1507, 1514, 1527, 2707, 3032, 3039, 3111, 3115, 3134, 3141, 3181, 3228, 3542
Zero-point energy: 113.0 kcal/mol
Entropy at 298.15 K (vibrations below 60 cm^-1 counted as 60): 582.3 J/(mol K)
Rotational constants (GHz): 0.273, 0.255, 0.182

**CN(CBr)[C@@]1(COC=O)C[C@@H](N)[C@@H](Cl)O[C@@H]1O, C9H16BrClN2O4**

Frequencies (harmonic, cm-1): 21, 39, 48, 65, 78, 95, 140, 144, 165, 191, 217, 223, 251, 263, 279, 283, 306, 335, 347, 365, 388, 404, 410, 420, 467, 490, 552, 555, 578, 609, 676, 741, 765, 835, 866, 876, 909, 933, 959, 976, 1000, 1037, 1043, 1077, 1109, 1117, 1139, 1146, 1158, 1165, 1180, 1199, 1213, 1223, 1228, 1246, 1282, 1298, 1329, 1342, 1362, 1368, 1373, 1378, 1390, 1401, 1422, 1439, 1468, 1471, 1493, 1502, 1513, 1525, 1534, 1667, 1787, 3035, 3044, 3057, 3062, 3079, 3104, 3105, 3126, 3132, 3149, 3155, 3183, 3244, 3498, 3585, 3828
Zero-point energy: 167.7 kcal/mol
Entropy at 298.15 K (vibrations below 60 cm^-1 counted as 60): 578.2 J/(mol K)
Rotational constants (GHz): 0.381, 0.270, 0.201